Computed conformers of CC(=O)[C@@H]1CC[C@@H](P(C)C)C1=O (gas phase, atoms numbered as in the SMILES, hydrogens last, machine-learned potential, ±0.4 kJ/mol)

{"conformer": "1", "shape": "C1-C2-C4-C5 -167°; C6-C7-P8-C9 -174°", "delta_e_kj_per_mol": 0.00}
{"conformer": "2", "shape": "C1-C2-C4-C5 -166°; C6-C7-P8-C9 87°", "delta_e_kj_per_mol": 0.71}
{"conformer": "3", "shape": "C1-C2-C4-C5 -166°; C6-C7-P8-C9 -64°", "delta_e_kj_per_mol": 3.56}
{"conformer": "4", "shape": "C1-C2-C4-C5 -165°; C6-C7-P8-C9 -174°", "delta_e_kj_per_mol": 4.63}